Electron affinities of radicals, calculated (isolated molecules, 298.15 K, ±2 kJ/mol)

{"radical": "CCN1CC[C](C#N)CC1", "anion": "CCN1CC[C-](C#N)CC1", "electron_affinity_kj_per_mol": 129}
{"radical": "C=C[CH]C(=O)N(C)CC(=O)OC", "anion": "C=C[CH-]C(=O)N(C)CC(=O)OC", "electron_affinity_kj_per_mol": 174}
{"radical": "CC(=O)[CH]CCCCC(C)(C)C", "anion": "CC(=O)[CH-]CCCCC(C)(C)C", "electron_affinity_kj_per_mol": 186}
{"radical": "O=C([CH]O)N=CC1CO1", "anion": "O=C([CH-]O)N=CC1CO1", "electron_affinity_kj_per_mol": 188}
{"radical": "CC(=O)Oc1nc([S])c[nH]1", "anion": "CC(=O)Oc1nc([S-])c[nH]1", "electron_affinity_kj_per_mol": 195}
{"radical": "[CH2]C(=O)CCCCCC(C)(C)C", "anion": "[CH2-]C(=O)CCCCCC(C)(C)C", "electron_affinity_kj_per_mol": 199}
{"radical": "[CH2]S(=O)(=O)N1CCC(Cc2ccccc2)CC1", "anion": "[CH2-]S(=O)(=O)N1CCC(Cc2ccccc2)CC1", "electron_affinity_kj_per_mol": 210}
{"radical": "C=CCC(=O)N(C)[CH]C(=O)OC", "anion": "C=CCC(=O)N(C)[CH-]C(=O)OC", "electron_affinity_kj_per_mol": 210}
{"radical": "[O]CC(=O)N=CC1CO1", "anion": "O=C(C[O-])N=CC1CO1", "electron_affinity_kj_per_mol": 225}
{"radical": "[CH2]C(=O)Oc1nc(S)c[nH]1", "anion": "[CH2-]C(=O)Oc1nc(S)c[nH]1", "electron_affinity_kj_per_mol": 263}
{"radical": "CC(=O)OC1=NC(S)=C[N]1", "anion": "CC(=O)Oc1nc(S)c[n-]1", "electron_affinity_kj_per_mol": 287}
{"radical": "C#CC(C#C)[N]C(=O)c1ccccc1", "anion": "C#CC(C#C)[N-]C(=O)c1ccccc1", "electron_affinity_kj_per_mol": 327}
{"radical": "[C]#CC(C#C)NC(=O)c1ccccc1", "anion": "[C-]#CC(C#C)NC(=O)c1ccccc1", "electron_affinity_kj_per_mol": 342}